**Calculated enthalpies of homolysis (isolated molecules, 298.15 K, ±0.5 kcal/mol)**

**O=C(O)c1cccc(Cl)n1**

bond: radicals formed | enthalpy of homolysis (kcal/mol)
C-H: O=C(O)c1[c]ccc(Cl)n1 + hydrogen atom ([H]) | 116.8
C-H: O=C(O)c1cc[c]c(Cl)n1 + hydrogen atom ([H]) | 115.5
C-H: O=C(O)c1c[c]cc(Cl)n1 + hydrogen atom ([H]) | 113.2
O-H: [O]C(=O)c1cccc(Cl)n1 + hydrogen atom ([H]) | 112.9
C-O: O=[C]c1cccc(Cl)n1 + hydroxyl radical ([OH]) | 112.7
C-C: O=[C]O + Clc1ccc[c]n1 | 102.5
C-Cl: O=C(O)c1ccc[c]n1 + chlorine atom ([Cl]) | 93.5

**C=C(C)CC(=O)CC(O)C1CC1**

C-H: [CH]=C(C)CC(=O)CC(O)C1CC1 + hydrogen atom ([H]) | 112.1
C-H: C=C(C)CC(=O)CC(O)C1[CH]C1 + hydrogen atom ([H]) | 109.1
C-H: C=C(C)CC(=O)CC(O)[C]1CC1 + hydrogen atom ([H]) | 107.1
O-H: C=C(C)CC(=O)CC([O])C1CC1 + hydrogen atom ([H]) | 106.8
C-C: C=[C]CC(=O)CC(O)C1CC1 + methyl radical ([CH3]) | 99.7
C-O: C=C(C)CC(=O)C[CH]C1CC1 + hydroxyl radical ([OH]) | 95.2
C-C: C=C(C)CC(=O)C[CH]O + [CH]1CC1 | 95.1
C-H: C=C(C)CC(=O)[CH]C(O)C1CC1 + hydrogen atom ([H]) | 94.3
C-C: C=[C]C + [CH2]C(=O)CC(O)C1CC1 | 92.4
C-H: C=C(C)CC(=O)C[C](O)C1CC1 + hydrogen atom ([H]) | 92.0
C-H: [CH2]C(=C)CC(=O)CC(O)C1CC1 + hydrogen atom ([H]) | 88.6
C-C: C=C(C)C[C]=O + [CH2]C(O)C1CC1 | 86.1
C-H: C=C(C)[CH]C(=O)CC(O)C1CC1 + hydrogen atom ([H]) | 85.5
C-C: [CH2]C(=O)CC(=C)C + O[CH]C1CC1 | 81.7
C-C: [CH2]C(=C)C + O=[C]CC(O)C1CC1 | 71.4

**Nc1cccc(C(=O)OCC2CC2)c1**

C-H: Nc1cc[c]c(C(=O)OCC2CC2)c1 + hydrogen atom ([H]) | 114.7
C-H: Nc1[c]c(C(=O)OCC2CC2)ccc1 + hydrogen atom ([H]) | 114.4
C-H: Nc1[c]ccc(C(=O)OCC2CC2)c1 + hydrogen atom ([H]) | 113.2
C-H: Nc1c[c]cc(C(=O)OCC2CC2)c1 + hydrogen atom ([H]) | 112.7
C-H: Nc1cccc(C(=O)OCC2[CH]C2)c1 + hydrogen atom ([H]) | 109.0
C-H: Nc1cccc(C(=O)OC[C]2CC2)c1 + hydrogen atom ([H]) | 107.4
C-C: Nc1c[c]ccc1 + O=[C]OCC1CC1 | 107.3
C-N: amino radical ([NH2]) + O=C(OCC1CC1)c1c[c]ccc1 | 104.5
C-O: Nc1cccc([C]=O)c1 + [O]CC1CC1 | 99.9
C-C: [CH2]OC(=O)c1cccc(N)c1 + [CH]1CC1 | 98.5
C-H: Nc1cccc(C(=O)O[CH]C2CC2)c1 + hydrogen atom ([H]) | 95.7
N-H: [NH]c1cccc(C(=O)OCC2CC2)c1 + hydrogen atom ([H]) | 91.7
C-O: Nc1cccc(C([O])=O)c1 + [CH2]C1CC1 | 86.7

**CCc1cc(CN)nc(NC(C)=O)c1**

C-H: CCc1[c]c(NC(C)=O)nc(CN)c1 + hydrogen atom ([H]) | 114.3
C-H: CCc1[c]c(CN)nc(NC(C)=O)c1 + hydrogen atom ([H]) | 113.9
C-N: CCc1c[c]nc(CN)c1 + CC([NH])=O | 110.8
N-H: CCc1cc(CN)nc([N]C(C)=O)c1 + hydrogen atom ([H]) | 103.8
C-C: ethyl radical ([CH2]C) + CC(=O)Nc1c[c]cc(CN)n1 | 102.9
C-H: [CH2]Cc1cc(CN)nc(NC(C)=O)c1 + hydrogen atom ([H]) | 102.0
N-H: CCc1cc(C[NH])nc(NC(C)=O)c1 + hydrogen atom ([H]) | 100.0
C-H: [CH2]C(=O)Nc1cc(CC)cc(CN)n1 + hydrogen atom ([H]) | 97.9
C-C: CCc1c[c]nc(NC(C)=O)c1 + [CH2]N | 92.9
C-C: CCc1cc(CN)nc(N[C]=O)c1 + methyl radical ([CH3]) | 88.4
C-H: C[CH]c1cc(CN)nc(NC(C)=O)c1 + hydrogen atom ([H]) | 87.9
C-N: CCc1cc([NH])nc(CN)c1 + acetyl radical (C[C]=O) | 87.2
C-C: methyl radical ([CH3]) + [CH2]c1cc(CN)nc(NC(C)=O)c1 | 79.0
C-H: CCc1cc([CH]N)nc(NC(C)=O)c1 + hydrogen atom ([H]) | 77.4
C-N: [CH2]c1cc(CC)cc(NC(C)=O)n1 + amino radical ([NH2]) | 74.9

**C=CC=C(C=C)C(=O)CC**

C-C: vinyl radical ([CH]=C) + [CH]=C(C=C)C(=O)CC | 115.2
C-H: [CH]=CC=C(C=C)C(=O)CC + hydrogen atom ([H]) | 112.4
C-C: C=CC=[C]C(=O)CC + vinyl radical ([CH]=C) | 112.0
C-H: [CH]=CC(=CC=C)C(=O)CC + hydrogen atom ([H]) | 111.4
C-H: [CH2]CC(=O)C(C=C)=CC=C + hydrogen atom ([H]) | 101.6
C-H: C=C[C]=C(C=C)C(=O)CC + hydrogen atom ([H]) | 100.5
C-H: C=[C]C=C(C=C)C(=O)CC + hydrogen atom ([H]) | 93.0
C-H: C=[C]C(=CC=C)C(=O)CC + hydrogen atom ([H]) | 91.9
C-H: C=CC=C(C=C)C(=O)[CH]C + hydrogen atom ([H]) | 90.2
C-C: C=C[C]=CC=C + CC[C]=O | 84.1
C-C: [CH2]C(=O)C(C=C)=CC=C + methyl radical ([CH3]) | 83.6
C-C: C=CC=C([C]=O)C=C + ethyl radical ([CH2]C) | 80.6